# Geometry (computed, isolated molecules, Å, at the energy minimum)

## CS[C@H]1C[C@H](Cc2ccccc2)OC1=O, C12H14O2S

29
C12H14O2S
C -1.106 -2.802 0.595
H 2.732 -0.764 -1.492
H -1.825 -3.367 1.172
C 1.601 1.028 -1.263
S -1.327 2.868 0.632
H 1.991 -1.448 0.853
C 1.018 1.398 0.944
H -0.826 0.550 0.327
C -1.899 2.293 2.241
H -2.344 -2.707 -1.158
C 1.702 -0.446 -1.656
H -1.062 2.184 2.923
C -1.399 -2.429 -0.713
H -2.587 3.050 2.612
H 0.222 2.662 -1.570
C 1.044 -1.726 0.411
C -0.282 1.481 0.158
C -0.474 -1.698 -1.450
H 1.501 -0.517 -2.727
C 0.120 -2.455 1.152
H 2.285 1.607 -1.881
C 0.184 1.610 -1.287
H -2.430 1.349 2.137
O 1.174 1.477 2.128
H -0.707 -1.410 -2.468
O 2.054 1.193 0.094
H 0.358 -2.747 2.165
C 0.751 -1.326 -0.895
H -0.467 1.088 -1.984

Rotational constants (GHz): 0.767, 0.445, 0.384

## CS[C@H]1C[C@@H](Cc2ccccc2)OC1=O, C12H14O2S

29
C12H14O2S
C 2.844 1.014 -1.782
C -4.121 -0.682 -1.359
C 1.464 1.047 0.208
H -4.356 -1.734 -1.512
C 0.108 1.038 0.857
H 2.542 1.042 2.065
H 4.767 0.986 1.004
O -1.510 -0.255 2.096
H 0.074 1.751 1.682
S -2.338 -0.440 -1.308
C 3.992 0.991 -0.998
H -4.586 -0.327 -0.444
C 3.878 0.997 0.388
H -0.659 1.327 0.138
H -4.482 -0.106 -2.207
H 0.697 1.063 -1.794
H 2.924 1.016 -2.860
C 1.590 1.040 -1.181
H 4.967 0.972 -1.463
C 2.623 1.025 0.985
C -0.410 -1.446 0.374
H -0.098 -2.402 0.792
C -0.238 -0.337 1.419
H 0.493 -0.616 2.176
H 0.179 -1.260 -0.522
O -3.626 -0.900 1.762
C -1.912 -1.470 0.123
C -2.487 -0.869 1.393
H -2.319 -2.467 -0.031

Rotational constants (GHz): 1.167, 0.302, 0.258

## CS[C@H]1C[C@H](F)C(=O)O1, C5H7FO2S

16
C5H7FO2S
C -0.753 1.646 -0.019
F -0.892 2.045 -2.361
H -1.679 0.414 -1.507
H -0.319 -2.708 2.390
C -0.799 1.051 -1.424
H 1.288 0.951 -1.823
S -0.131 -1.694 0.270
C 0.160 -1.795 2.044
H 1.746 -0.203 0.246
C 0.704 -0.132 -0.052
H 1.226 -1.848 2.254
H 0.459 -0.578 -2.183
O 0.141 0.941 0.725
O -1.363 2.577 0.402
H -0.282 -0.940 2.547
C 0.496 0.273 -1.510

Rotational constants (GHz): 2.676, 0.942, 0.780

## CS[C@H]1C[C@H](F)OC1=O, C5H7FO2S

16
C5H7FO2S
H -0.913 -0.499 0.765
S 1.349 -1.198 0.394
C 0.565 -2.719 -0.170
H 1.369 1.509 0.748
H -0.274 -2.974 0.473
O -0.600 1.652 -1.243
H -0.107 3.245 -0.100
C -0.504 2.243 0.022
C 0.309 1.297 0.883
F -1.773 2.360 0.538
H 0.240 -2.622 -1.201
O -0.571 -0.427 -2.085
H 0.054 1.396 1.932
H 1.322 -3.496 -0.091
C -0.039 -0.059 0.282
C -0.426 0.292 -1.148

Rotational constants (GHz): 2.663, 0.955, 0.792

## CS[C@H]1C[C@@H](F)OC1=O, C5H7FO2S

16
C5H7FO2S
H 1.385 0.509 2.322
C 0.058 -0.689 -2.060
H -0.208 -1.327 -2.897
C -1.108 -0.167 -1.235
H -0.228 1.033 2.872
O 1.200 -1.614 1.021
H -1.242 -0.399 0.950
C 0.598 -1.120 0.118
O 0.869 -1.429 -1.190
S 0.123 1.535 0.541
C 0.629 1.286 2.251
H 1.046 2.234 2.582
H -1.453 0.792 -1.611
F 0.794 0.353 -2.559
C -0.535 -0.114 0.175
H -1.928 -0.882 -1.280

Rotational constants (GHz): 2.119, 1.197, 0.932

## CS[C@H]1C[C@@H](N(C)C)OC1=O, C7H13NO2S

24
C7H13NO2S
H 0.791 2.814 -2.221
C 1.433 2.943 0.289
H 1.893 3.704 -0.339
H 0.549 -0.627 -1.432
H -2.483 -4.429 0.040
H -0.653 2.334 -1.312
H 1.831 -1.186 -0.358
C -1.155 -0.412 0.869
O -0.524 0.778 0.818
C 0.845 0.632 0.297
H -2.707 -2.957 1.015
H 2.109 2.724 1.113
C 0.345 2.017 -1.631
N 1.223 1.737 -0.503
H -1.333 -4.054 1.334
H 0.246 1.147 -2.273
C -1.978 -3.625 0.569
O -2.275 -0.536 1.273
C 0.847 -0.727 -0.390
H 1.495 0.620 1.173
C -0.214 -1.505 0.375
H 0.211 -1.990 1.258
S -0.995 -2.749 -0.661
H 0.499 3.344 0.696

Rotational constants (GHz): 2.166, 0.537, 0.485